Deprotonation enthalpies, calculated (isolated molecules, 298.15 K, ±2 kJ/mol)

CC(O)n1ccnc1

ion formed: atom, deprotonation enthalpy (kJ/mol)
- CC([O-])n1ccnc1: O, 1476.5

CC(S)C1CCCC1

- CC([S-])C1CCCC1: S, 1467.7

CC1(C#N)NCCC1N

- CC1(C#N)[N-]CCC1N: N, 1558.1
- CC1(C#N)NCCC1[NH-]: N, 1585.6

CC1(C(=O)O)CCOC1

- CC1(C(=O)[O-])CCOC1: O, 1421.7

CC1(C(=O)O)CSCN1

- CC1(C(=O)[O-])CSCN1: O, 1395.1
- CC1(C(=O)O)CSC[N-]1: N, 1472.1

CC1(C(N)=O)CCSC1

- CC1(C([NH-])=O)CCSC1: N, 1483.6

CC1(C)CCOC1CO

- CC1(C)CCOC1C[O-]: O, 1553.4

CC1(C=NO)SC1CN

- CC1(C=N[O-])SC1CN: O, 1473.2

CC1(CCO)CCC1F

- CC1(CC[O-])CCC1F: O, 1548.0